**Electron affinities of radicals, calculated (isolated molecules, 298.15 K, ±2 kJ/mol)**

radical: anion, electron affinity (kJ/mol)
[C]#CCC=C(C#CC)C1CC1: [C-]#CCC=C(C#CC)C1CC1, 286